## Isomers (calculated, isolated molecules, 298.15 K)

### C6H11Cl2NO (±1.9 kJ/mol)

isomer,enthalpy above the lowest of these (kJ/mol)
OC[C@H](Cl)[C@@H]1CNC[C@@H]1Cl,89.2
CC(=O)N[C@H](Cl)CCCCl,0.0

### C13H23N (±1 kJ/mol)

isomer,enthalpy above the lowest of these (kJ/mol)
C1CC[C@H]2C[C@H]3CNCC[C@H]3C[C@@H]2C1,36.7
C1CC[C@H]2C[C@H]3CCNC[C@H]3C[C@@H]2C1,12.6
C1CC[C@H]2C[C@H]3CNCC[C@@H]3C[C@@H]2C1,0.0
C1CC[C@H]2C[C@@H]3CNCC[C@H]3C[C@@H]2C1,29.2

### C8H17NOS (±2 kJ/mol)

isomer,enthalpy above the lowest of these (kJ/mol)
C[S@](=O)[C@@H](CN)CC1CCC1,164.5
CN(C)[C@H]1CC[C@H]([S@](C)=O)C1,121.6
NC[C@H]1C[C@@H](S)CC[C@@H]1CO,0.0
CC[C@H]1SCCCN1CCO,55.0
CSCCOC1(N)CCCC1,44.5

### C8H13NS (±1.9 kJ/mol)

isomer,enthalpy above the lowest of these (kJ/mol)
CC(C)c1cscc1CN,0.0
CNC[C@H](C)c1ccsc1,28.6
C#CC/C=C/N(C)CSC,249.8
C=CC[C@H](C=C)S/C=C\N,152.1
C=C[C@H](N/C=C\S)C1CC1,193.2
CCc1cscc1N(C)C,46.0

### C14H13N (±1 kJ/mol)

isomer,enthalpy above the lowest of these (kJ/mol)
c1ccc([C@H]2C[C@@H]2c2ccncc2)cc1,0.0
c1ccc([C@H]2C[C@H]2c2ccncc2)cc1,4.9

### C5H14N2O (±1.5 kJ/mol)

isomer,enthalpy above the lowest of these (kJ/mol)
CN(C)C[C@H](N)CO,82.2
NCC[C@H](N)CCO,52.5
CN(C)C[C@H](O)CN,79.5
CCC[C@](N)(O)CN,0.0

### C5H10BrNS (±1.5 kJ/mol)

isomer,enthalpy above the lowest of these (kJ/mol)
SC1CCN(Br)CC1,108.0
CS[C@H]1CCN(Br)C1,141.2
S[C@H]1CCC[C@H](Br)N1,0.0
CSN1CC[C@H](Br)C1,88.8

### C8H6N2 (±1.9 kJ/mol)

isomer,enthalpy above the lowest of these (kJ/mol)
C#Cc1cnc2c(n1)CC2,212.1
c1ccc2nnccc2c1,0.0
N#CN1Cc2ccccc21,98.2